**Calculated geometry of CSc1ccc2nc(N)[nH]c2c1, C8H9N3S (isolated molecules, Å, at the energy minimum)**

Rotational constants (GHz): 2.619, 0.416, 0.378

21
C8H9N3S
H 0.864 2.886 -2.330
C -0.050 -0.945 -0.112
C -0.473 -0.074 -1.104
C -0.859 1.554 0.665
H 0.183 3.897 -1.030
H -0.494 -0.344 -2.150
C -0.422 0.673 1.645
N 0.444 -1.663 2.013
C -0.011 3.438 -1.997
H -1.204 2.541 0.941
C -0.878 1.195 -0.694
S -1.451 2.351 -1.906
C -0.012 -0.596 1.248
C 0.682 -2.605 1.144
H 1.256 -3.990 2.432
H -0.248 4.214 -2.722
N 0.393 -2.259 -0.150
N 1.232 -3.835 1.437
H 0.809 -4.608 0.949
H -0.408 0.954 2.688
H 0.646 -2.783 -0.966